A molecule relaxed and distorted, computed positions (Å). Atoms in the order of the SMILES, hydrogens last

**O=C(O)[C@@H]1CC[C@@H](Cc2ccccc2)C1**

7.624 eV higher:
O1: at (2.903, -1.938, 2.210)
C2: at (2.364, -1.303, 2.834)
O3: at (2.310, -1.355, 4.161)
C4: at (1.749, -0.016, 2.158)
C5: at (0.170, -0.126, 2.446)
C6: at (-0.347, 0.264, 1.110)
C7: at (0.773, 0.045, 0.194)
C8: at (0.695, 0.808, -1.206)
C9: at (-0.819, 0.473, -1.919)
C10: at (-0.898, -0.713, -2.492)
C11: at (-2.036, -1.036, -3.141)
C12: at (-3.136, -0.186, -3.138)
C13: at (-2.800, 1.103, -2.470)
C14: at (-1.710, 1.463, -1.867)
C15: at (2.047, 0.418, 0.908)
H16: at (2.748, -2.204, 4.457)
H17: at (1.980, 0.792, 3.055)
H18: at (-0.372, 0.209, 3.402)
H19: at (-0.176, -1.234, 2.610)
H20: at (-0.490, 1.513, 1.148)
H21: at (-1.466, 0.094, 0.969)
H22: at (0.662, -1.134, -0.043)
H23: at (1.491, 0.463, -1.823)
H24: at (0.781, 1.970, -1.149)
H25: at (0.007, -1.411, -2.646)
H26: at (-2.194, -1.963, -3.769)
H27: at (-4.187, -0.116, -3.758)
H28: at (-3.724, 1.936, -2.480)
H29: at (-1.576, 2.338, -1.393)
H30: at (2.912, -0.297, 0.565)
H31: at (2.293, 1.385, 0.750)

Relaxed:
O1: at (2.883, -2.118, 2.187)
C2: at (2.364, -1.277, 2.874)
O3: at (2.285, -1.395, 4.218)
C4: at (1.691, -0.022, 2.395)
C5: at (0.145, -0.201, 2.471)
C6: at (-0.370, 0.411, 1.171)
C7: at (0.706, 0.033, 0.157)
C8: at (0.623, 0.775, -1.173)
C9: at (-0.661, 0.505, -1.908)
C10: at (-0.846, -0.698, -2.593)
C11: at (-2.046, -0.975, -3.235)
C12: at (-3.086, -0.051, -3.203)
C13: at (-2.913, 1.153, -2.529)
C14: at (-1.708, 1.426, -1.888)
C15: at (2.001, 0.306, 0.925)
H16: at (2.696, -2.241, 4.437)
H17: at (1.999, 0.784, 3.059)
H18: at (-0.273, 0.252, 3.367)
H19: at (-0.104, -1.263, 2.494)
H20: at (-0.413, 1.502, 1.256)
H21: at (-1.363, 0.059, 0.900)
H22: at (0.631, -1.043, -0.034)
H23: at (1.473, 0.488, -1.797)
H24: at (0.715, 1.847, -0.980)
H25: at (-0.041, -1.421, -2.622)
H26: at (-2.171, -1.910, -3.762)
H27: at (-4.021, -0.265, -3.702)
H28: at (-3.713, 1.879, -2.503)
H29: at (-1.577, 2.365, -1.367)
H30: at (2.843, -0.273, 0.551)
H31: at (2.249, 1.366, 0.836)